## Bond dissociation enthalpies of O=C1CC(C(F)(F)F)CCN1CO (calculated, isolated molecules, 298.15 K, ±0.02 eV)

{"bond": "C-H", "radicals_formed": "O=C1CC(C(F)(F)F)C[CH]N1CO + hydrogen atom ([H])", "bond_dissociation_enthalpy_ev": 3.974}
{"bond": "C-H", "radicals_formed": "O=C1CC(C(F)(F)F)CCN1[CH]O + hydrogen atom ([H])", "bond_dissociation_enthalpy_ev": 4.027}
{"bond": "C-O", "radicals_formed": "[CH2]N1CCC(C(F)(F)F)CC1=O + hydroxyl radical ([OH])", "bond_dissociation_enthalpy_ev": 4.031}
{"bond": "C-H", "radicals_formed": "O=C1[CH]C(C(F)(F)F)CCN1CO + hydrogen atom ([H])", "bond_dissociation_enthalpy_ev": 4.159}
{"bond": "C-N", "radicals_formed": "O=C1CC(C(F)(F)F)CC[N]1 + [CH2]O", "bond_dissociation_enthalpy_ev": 4.170}
{"bond": "C-C", "radicals_formed": "O=C1C[CH]CCN1CO + F[C](F)F", "bond_dissociation_enthalpy_ev": 4.312}
{"bond": "C-H", "radicals_formed": "O=C1C[C](C(F)(F)F)CCN1CO + hydrogen atom ([H])", "bond_dissociation_enthalpy_ev": 4.329}
{"bond": "C-H", "radicals_formed": "O=C1CC(C(F)(F)F)[CH]CN1CO + hydrogen atom ([H])", "bond_dissociation_enthalpy_ev": 4.379}
{"bond": "O-H", "radicals_formed": "[O]CN1CCC(C(F)(F)F)CC1=O + hydrogen atom ([H])", "bond_dissociation_enthalpy_ev": 4.657}
{"bond": "C-F", "radicals_formed": "O=C1CC([C](F)F)CCN1CO + fluorine atom ([F])", "bond_dissociation_enthalpy_ev": 5.541}